**Reaction thermochemistry (computed, gas phase, 298.15 K, ±0.017 to 0.04 eV)**

reaction	type	heat of reaction (eV)	ΔG (eV)
CC(N)CO + chlorine, ClCl -> NC(CO)CCl + hydrogen chloride, Cl	chlorination of a saturated carbon	-1.246	-1.219
CC(N)CO -> C=C(C)N + water, O	loss of water	0.180	-0.314
COC1CCN(c2ccccc2)CC1 + nitric acid, O[N+](=O)[O-] -> COC1CCN(c2ccc([N+](=O)[O-])cc2)CC1 + water, O	nitration of the aromatic ring with nitric acid	-1.398	-1.325
COC1CCN(c2ccccc2)CC1 + chlorine, ClCl -> COC1(Cl)CCN(c2ccccc2)CC1 + hydrogen chloride, Cl	chlorination of a saturated carbon	-1.547	-1.490
CCCC=NCCO + methane, C -> CC=NCCO + propane, CCC	exchange of groups with methane	0.100	0.025
CCCC=NCCO + chlorine, ClCl -> OCCN=CCCCCl + hydrogen chloride, Cl	chlorination of a saturated carbon	-1.233	-1.204
OC1CCCCCNC1 + chlorine, ClCl -> OC1CCC(Cl)CCNC1 + hydrogen chloride, Cl	chlorination of a saturated carbon	-1.532	-1.453
OC1CCCCCNC1 -> O=C1CCCCCNC1 + hydrogen, [H][H]	loss of hydrogen from the alcohol	0.383	0.039
C=CC1CCCC(CO)C1 + hydrogen bromide, Br -> CC(Br)C1CCCC(CO)C1	addition of hydrogen bromide to the C=C bond	-0.843	-0.356
C=CC1CCCC(CO)C1 + hydrogen chloride, Cl -> CC(Cl)C1CCCC(CO)C1	addition of hydrogen chloride to the C=C bond	-0.756	-0.275
Nc1ccc(C(C=O)C=C[N+](=O)[O-])cc1 + chlorine, ClCl -> Nc1ccc(C(C=O)C=C[N+](=O)[O-])c(Cl)c1 + hydrogen chloride, Cl	chlorination of the aromatic ring	-1.265	-1.227
Nc1ccc(C(C=O)C=C[N+](=O)[O-])cc1 + methanol, CO -> COC(O)C(C=C[N+](=O)[O-])c1ccc(N)cc1	addition of methanol to the carbonyl group	-0.599	-0.027
FC(F)(F)C1CCCC1c1ccccc1 + methane, C -> CC1CCCC1c1ccccc1 + fluoroform, FC(F)F	exchange of groups with methane	0.419	0.306
FC(F)(F)C1CCCC1c1ccccc1 + chlorine, ClCl -> FC(F)(F)C1CCCC1c1ccc(Cl)cc1 + hydrogen chloride, Cl	chlorination of the aromatic ring	-1.271	-1.246
N#Cc1ccc(-n2ccc(=O)cc2)cc1 + nitric acid, O[N+](=O)[O-] -> N#Cc1ccc(-n2ccc(=O)c([N+](=O)[O-])c2)cc1 + water, O	nitration of the aromatic ring with nitric acid	-1.004	-0.964
N#Cc1ccc(-n2ccc(=O)cc2)cc1 + chlorine, ClCl -> N#Cc1ccc(-n2ccc(=O)c(Cl)c2)cc1 + hydrogen chloride, Cl	chlorination of the aromatic ring	-1.161	-1.156